## Computed bond lengths and angles (gas phase, atoms numbered as in the SMILES, hydrogens last)

### c1cc2cc(S[C@@H]3CCNCS3)ccc2cn1

bond: length (Å)
C1:C2: 1.370
C2:C3: 1.414
C3:C4: 1.416
C4:C5: 1.375
C5-S6: 1.769
S6-C7: 1.831
C7-C8: 1.526
C8-C9: 1.525
C9-N10: 1.459
N10-C11: 1.436
C11-S12: 1.836
C5:C13: 1.421
C13:C14: 1.369
C14:C15: 1.416
C15:C16: 1.417
C16:N17: 1.312
N17:C1: 1.361
C15:C3: 1.412
S12-C7: 1.809

angle: value (degrees)
C2-C1-N17: 124.0
C1-C2-C3: 119.3
C2-C3-C4: 123.4
C2-C3-C15: 117.4
C4-C3-C15: 119.2
C3-C4-C5: 120.3
C4-C5-S6: 119.6
C4-C5-C13: 120.2
S6-C5-C13: 120.2
C5-S6-C7: 101.1
S6-C7-C8: 113.9
S6-C7-S12: 106.9
C8-C7-S12: 112.1
C7-C8-C9: 113.8

### c1cc2cc(Sc3ncncn3)ccc2nn1

bond: length (Å)
C1:C2: 1.370
C2:C3: 1.403
C3:C4: 1.418
C4:C5: 1.369
C5-S6: 1.768
S6-C7: 1.752
C7:N8: 1.338
N8:C9: 1.327
C9:N10: 1.335
N10:C11: 1.330
C11:N12: 1.332
C5:C13: 1.422
C13:C14: 1.365
C14:C15: 1.419
C15:N16: 1.363
N16:N17: 1.301
N17:C1: 1.359
C15:C3: 1.411
N12:C7: 1.331

angle: value (degrees)
C2-C1-N17: 123.8
C1-C2-C3: 117.5
C2-C3-C4: 124.4
C2-C3-C15: 116.1
C4-C3-C15: 119.5
C3-C4-C5: 119.6
C4-C5-S6: 118.7
C4-C5-C13: 121.0
S6-C5-C13: 120.2
C5-S6-C7: 102.0
S6-C7-N8: 113.4
S6-C7-N12: 120.7
N8-C7-N12: 125.9
C7-N8-C9: 114.0

### c1cc2cc3c(cc2[nH]1)NCC3

bond: length (Å)
C1:C2: 1.365
C2:C3: 1.434
C3:C4: 1.407
C4:C5: 1.374
C5:C6: 1.413
C6:C7: 1.380
C7:C8: 1.401
C8:N9: 1.373
C6-N10: 1.404
N10-C11: 1.470
C11-C12: 1.534
N9:C1: 1.380
C8:C3: 1.412
C12-C5: 1.508

angle: value (degrees)
C2-C1-N9: 109.3
C1-C2-C3: 107.1
C2-C3-C4: 133.9
C2-C3-C8: 106.9
C4-C3-C8: 119.2
C3-C4-C5: 118.1
C4-C5-C6: 121.4
C4-C5-C12: 130.7
C6-C5-C12: 107.9
C5-C6-C7: 122.4
C5-C6-N10: 109.8
C7-C6-N10: 127.7
C6-C7-C8: 115.5
C7-C8-N9: 129.4

### c1cc2cc3c(cc2cc1N[C@@H]1CCCOCC1)CCCC3

bond: length (Å)
C1:C2: 1.365
C2:C3: 1.418
C3:C4: 1.415
C4:C5: 1.372
C5:C6: 1.421
C6:C7: 1.372
C7:C8: 1.417
C8:C9: 1.419
C9:C10: 1.379
C10-N11: 1.391
N11-C12: 1.455
C12-C13: 1.527
C13-C14: 1.526
C14-C15: 1.523
C15-O16: 1.409
O16-C17: 1.418
C17-C18: 1.522
C6-C19: 1.500
C19-C20: 1.534
C20-C21: 1.548
C21-C22: 1.535
C10:C1: 1.423
C18-C12: 1.536
C8:C3: 1.416
C22-C5: 1.500

angle: value (degrees)
C2-C1-C10: 121.1
C1-C2-C3: 121.1
C2-C3-C4: 122.3
C2-C3-C8: 118.2
C4-C3-C8: 119.5
C3-C4-C5: 121.0
C4-C5-C6: 119.6
C4-C5-C22: 124.2
C6-C5-C22: 116.1
C5-C6-C7: 120.2
C5-C6-C19: 115.9
C7-C6-C19: 123.9
C6-C7-C8: 121.1
C7-C8-C9: 121.6

### c1cc2cc3c(cc2cn1)CNCC3

bond: length (Å)
C1:C2: 1.369
C2:C3: 1.415
C3:C4: 1.411
C4:C5: 1.376
C5:C6: 1.422
C6:C7: 1.374
C7:C8: 1.411
C8:C9: 1.418
C9:N10: 1.311
C6-C11: 1.508
C11-N12: 1.455
N12-C13: 1.457
C13-C14: 1.518
N10:C1: 1.363
C8:C3: 1.412
C14-C5: 1.508

angle: value (degrees)
C2-C1-N10: 124.0
C1-C2-C3: 119.4
C2-C3-C4: 124.0
C2-C3-C8: 117.3
C4-C3-C8: 118.7
C3-C4-C5: 121.4
C4-C5-C6: 119.7
C4-C5-C14: 120.4
C6-C5-C14: 119.9
C5-C6-C7: 119.7
C5-C6-C11: 120.3
C7-C6-C11: 120.0
C6-C7-C8: 121.1
C7-C8-C9: 122.6

### c1cc2cc3c(cc2nn1)CCCC3

bond: length (Å)
C1:C2: 1.369
C2:C3: 1.404
C3:C4: 1.412
C4:C5: 1.375
C5:C6: 1.429
C6:C7: 1.373
C7:C8: 1.412
C8:N9: 1.365
N9:N10: 1.300
C6-C11: 1.511
C11-C12: 1.522
C12-C13: 1.522
C13-C14: 1.522
N10:C1: 1.362
C8:C3: 1.411
C14-C5: 1.511

angle: value (degrees)
C2-C1-N10: 123.9
C1-C2-C3: 117.6
C2-C3-C4: 125.2
C2-C3-C8: 115.9
C4-C3-C8: 118.9
C3-C4-C5: 121.3
C4-C5-C6: 119.7
C4-C5-C14: 119.5
C6-C5-C14: 120.7
C5-C6-C7: 119.5
C5-C6-C11: 120.9
C7-C6-C11: 119.6
C6-C7-C8: 121.2
C7-C8-N9: 117.6